Calculated conformers of CC/C=C/C=C/CC#N (isolated molecules, atoms numbered as in the SMILES, hydrogens last, machine-learned potential, ±0.1 kcal/mol):

{"conformer": "1", "shape": "C1-C2-C3-C4 -118°; C3-C4-C5-C6 -180°; C5-C6-C7-C8 0°", "delta_e_kcal_per_mol": 0.00}
{"conformer": "2", "shape": "C1-C2-C3-C4 0°; C3-C4-C5-C6 -180°; C5-C6-C7-C8 0°", "delta_e_kcal_per_mol": 0.09}
{"conformer": "3", "shape": "C1-C2-C3-C4 -118°; C3-C4-C5-C6 -179°; C5-C6-C7-C8 -122°", "delta_e_kcal_per_mol": 0.70}
{"conformer": "4", "shape": "C1-C2-C3-C4 118°; C3-C4-C5-C6 -180°; C5-C6-C7-C8 -122°", "delta_e_kcal_per_mol": 0.71}
{"conformer": "5", "shape": "C1-C2-C3-C4 0°; C3-C4-C5-C6 180°; C5-C6-C7-C8 -121°", "delta_e_kcal_per_mol": 0.77}